**Computed geometry and vibrations of O=C1OC[C@H](Br)[C@H]1S, C4H5BrO2S (isolated molecules, Å, at the energy minimum)**

Frequencies (harmonic, cm-1): 70, 150, 153, 193, 232, 262, 320, 494, 623, 669, 684, 749, 842, 875, 900, 953, 1037, 1055, 1107, 1184, 1210, 1234, 1246, 1285, 1314, 1404, 1512, 1853, 2699, 3067, 3145, 3149, 3160
Zero-point energy: 232.3 kJ/mol
Entropy at 298.15 K (vibrations below 60 cm^-1 counted as 60): 382.7 J/(mol K)
Rotational constants (GHz): 1.899, 0.764, 0.671

13
O=C1OC[C@H](Br)[C@H]1S
O -1.3642 -0.0619 -2.1210
C -0.7043 0.1461 -1.1484
O -0.4583 1.3869 -0.6669
C 0.2972 1.3153 0.5459
C 0.9578 -0.0570 0.5349
Br 2.6429 0.0025 -0.4368
C -0.0434 -0.8861 -0.2477
S -1.2953 -1.5272 0.9129
H 1.0065 2.1351 0.5539
H -0.3880 1.3959 1.3904
H 1.1914 -0.4352 1.5240
H 0.3957 -1.6926 -0.8235
H -2.2379 -1.7218 -0.0177